# Conformers (computed, isolated molecules, atoms numbered as in the SMILES, hydrogens last, machine-learned potential, ±0.1 kcal/mol)

## CS/C=C\c1ccncc1

conformer: shape | ΔE (kcal/mol)
1: C1-S2-C3-C4 170°; C3-C4-C5-C6 -165° | 0.00
2: C1-S2-C3-C4 34°; C3-C4-C5-C6 -148° | 2.55

## CS(=O)(=O)[C@H]1CC[C@@H](N)N1

1: C1-S2-C5-C6 75°; C7-C8-N9-H20 60°; hydrogen bond N9-H···O3 2.28 Å | 0.00
2: C1-S2-C5-C6 -173°; C7-C8-N9-H20 178°; hydrogen bond N9-H···O4 2.30 Å | 0.33
3: C1-S2-C5-C6 -168°; C7-C8-N9-H20 -82°; hydrogen bond N9-H···O3 2.21 Å | 0.71
4: C1-S2-C5-C6 -71°; C7-C8-N9-H20 -71° | 1.51

## O=C(OCS)OCc1ccc(Cl)cc1

1: O1-C2-O3-C4 2°; C2-O3-C4-S5 77°; O3-C4-S5-H17 -79°; O1-C2-O6-C7 -4°; C2-O6-C7-C8 -82° | 0.00
2: O1-C2-O3-C4 -2°; C2-O3-C4-S5 -77°; O3-C4-S5-H17 80°; O1-C2-O6-C7 1°; C2-O6-C7-C8 178° | 0.93
3: O1-C2-O3-C4 3°; C2-O3-C4-S5 77°; O3-C4-S5-H17 -81°; O1-C2-O6-C7 1°; C2-O6-C7-C8 -179° | 1.01
4: O1-C2-O3-C4 -3°; C2-O3-C4-S5 -76°; O3-C4-S5-H17 80°; O1-C2-O6-C7 -1°; C2-O6-C7-C8 178° | 1.03
5: O1-C2-O3-C4 0°; C2-O3-C4-S5 178°; O3-C4-S5-H17 75°; O1-C2-O6-C7 -4°; C2-O6-C7-C8 -81° | 2.38

## CN(CC(=O)O)c1ccc(S(N)(=O)=O)cn1

1: C1-N2-C3-C4 80°; N2-C3-C4-O5 -9°; C3-C4-O6-H22 179°; C1-N2-C7-C8 15°; C9-C10-S11-N12 -75° | 0.00
2: C1-N2-C3-C4 -97°; N2-C3-C4-O5 113°; C3-C4-O6-H22 1°; C1-N2-C7-C8 -9°; C9-C10-S11-N12 76°; hydrogen bond O6-H···N16 1.83 Å | 0.68
3: C1-N2-C3-C4 96°; N2-C3-C4-O5 -114°; C3-C4-O6-H22 0°; C1-N2-C7-C8 10°; C9-C10-S11-N12 84°; hydrogen bond O6-H···N16 1.83 Å | 0.90
4: C1-N2-C3-C4 -88°; N2-C3-C4-O5 -166°; C3-C4-O6-H22 -180°; C1-N2-C7-C8 -15°; C9-C10-S11-N12 -87° | 1.28
5: C1-N2-C3-C4 -85°; N2-C3-C4-O5 -170°; C3-C4-O6-H22 180°; C1-N2-C7-C8 -14°; C9-C10-S11-N12 81° | 1.31

## COc1ccc(-c2ncccc2B(O)O)cc1

1: C1-O2-C3-C4 0°; C5-C6-C7-N8 -132°; C11-C12-B13-O14 -157°; C12-B13-O14-H26 -8°; C12-B13-O15-H27 -176° | 0.00
2: C1-O2-C3-C4 -180°; C5-C6-C7-N8 -131°; C11-C12-B13-O14 -157°; C12-B13-O14-H26 -8°; C12-B13-O15-H27 -176° | 0.08

## C=CCC[C@H]1C[C@H](/N=N/[C@H]2CCc3c(NC)c[nH]c32)[C@H]1C=C

1: C1-C2-C3-C4 -119°; C2-C3-C4-C5 66°; C3-C4-C5-C6 75°; C6-C7-N8-N9 135°; N8-N9-C10-C11 142° | 0.00
2: C1-C2-C3-C4 -119°; C2-C3-C4-C5 178°; C3-C4-C5-C6 179°; C6-C7-N8-N9 160°; N8-N9-C10-C11 174° | 0.81
3: C1-C2-C3-C4 -8°; C2-C3-C4-C5 -72°; C3-C4-C5-C6 176°; C6-C7-N8-N9 134°; N8-N9-C10-C11 142° | 1.40
4: C1-C2-C3-C4 -118°; C2-C3-C4-C5 -176°; C3-C4-C5-C6 76°; C6-C7-N8-N9 129°; N8-N9-C10-C11 -11° | 1.67
5: C1-C2-C3-C4 120°; C2-C3-C4-C5 178°; C3-C4-C5-C6 -178°; C6-C7-N8-N9 132°; N8-N9-C10-C11 129° | 2.28